## Bond dissociation enthalpies, calculated (isolated molecules, 298.15 K, ±0.4 kcal/mol)

### CCc1cncc(O)c1

{"bond": "C-H", "radicals_formed": "CCc1[c]c(O)cnc1 + [H] (hydrogen atom)", "bond_dissociation_enthalpy_kcal_per_mol": 112.9}
{"bond": "C-O", "radicals_formed": "CCc1c[c]cnc1 + [OH] (hydroxyl radical)", "bond_dissociation_enthalpy_kcal_per_mol": 111.1}
{"bond": "C-H", "radicals_formed": "CCc1[c]ncc(O)c1 + [H] (hydrogen atom)", "bond_dissociation_enthalpy_kcal_per_mol": 108.1}
{"bond": "C-H", "radicals_formed": "CCc1cn[c]c(O)c1 + [H] (hydrogen atom)", "bond_dissociation_enthalpy_kcal_per_mol": 106.1}
{"bond": "C-C", "radicals_formed": "[CH2]C (ethyl radical) + Oc1c[c]cnc1", "bond_dissociation_enthalpy_kcal_per_mol": 102.7}
{"bond": "C-H", "radicals_formed": "[CH2]Cc1cncc(O)c1 + [H] (hydrogen atom)", "bond_dissociation_enthalpy_kcal_per_mol": 101.7}
{"bond": "O-H", "radicals_formed": "CCc1cncc([O])c1 + [H] (hydrogen atom)", "bond_dissociation_enthalpy_kcal_per_mol": 87.9}
{"bond": "C-H", "radicals_formed": "C[CH]c1cncc(O)c1 + [H] (hydrogen atom)", "bond_dissociation_enthalpy_kcal_per_mol": 87.5}
{"bond": "C-C", "radicals_formed": "[CH3] (methyl radical) + [CH2]c1cncc(O)c1", "bond_dissociation_enthalpy_kcal_per_mol": 77.9}

### CC(C)C(C)(C)CO

{"bond": "O-H", "radicals_formed": "CC(C)C(C)(C)C[O] + [H] (hydrogen atom)", "bond_dissociation_enthalpy_kcal_per_mol": 104.4}
{"bond": "C-H", "radicals_formed": "[CH2]C(C)(CO)C(C)C + [H] (hydrogen atom)", "bond_dissociation_enthalpy_kcal_per_mol": 101.2}
{"bond": "C-H", "radicals_formed": "[CH2]C(C)C(C)(C)CO + [H] (hydrogen atom)", "bond_dissociation_enthalpy_kcal_per_mol": 101.0}
{"bond": "C-H", "radicals_formed": "C[C](C)C(C)(C)CO + [H] (hydrogen atom)", "bond_dissociation_enthalpy_kcal_per_mol": 96.5}
{"bond": "C-H", "radicals_formed": "CC(C)C(C)(C)[CH]O + [H] (hydrogen atom)", "bond_dissociation_enthalpy_kcal_per_mol": 95.2}
{"bond": "C-O", "radicals_formed": "[CH2]C(C)(C)C(C)C + [OH] (hydroxyl radical)", "bond_dissociation_enthalpy_kcal_per_mol": 94.3}
{"bond": "C-C", "radicals_formed": "C[C](CO)C(C)C + [CH3] (methyl radical)", "bond_dissociation_enthalpy_kcal_per_mol": 86.2}
{"bond": "C-C", "radicals_formed": "[CH3] (methyl radical) + C[CH]C(C)(C)CO", "bond_dissociation_enthalpy_kcal_per_mol": 85.7}
{"bond": "C-C", "radicals_formed": "C[C](C)C(C)C + [CH2]O", "bond_dissociation_enthalpy_kcal_per_mol": 82.6}
{"bond": "C-C", "radicals_formed": "C[CH]C (isopropyl radical) + C[C](C)CO", "bond_dissociation_enthalpy_kcal_per_mol": 82.6}

### CO[SiH2]C(=O)OC

{"bond": "O-Si", "radicals_formed": "C[O] (methoxy radical) + COC(=O)[SiH2]", "bond_dissociation_enthalpy_kcal_per_mol": 113.5}
{"bond": "C-H", "radicals_formed": "[CH2]OC(=O)[SiH2]OC + [H] (hydrogen atom)", "bond_dissociation_enthalpy_kcal_per_mol": 99.2}
{"bond": "C-H", "radicals_formed": "[CH2]O[SiH2]C(=O)OC + [H] (hydrogen atom)", "bond_dissociation_enthalpy_kcal_per_mol": 97.7}
{"bond": "C-O", "radicals_formed": "[CH3] (methyl radical) + COC(=O)[SiH2][O]", "bond_dissociation_enthalpy_kcal_per_mol": 95.8}
{"bond": "C-O", "radicals_formed": "CO[SiH2][C]=O + C[O] (methoxy radical)", "bond_dissociation_enthalpy_kcal_per_mol": 93.1}
{"bond": "Si-H", "radicals_formed": "CO[SiH]C(=O)OC + [H] (hydrogen atom)", "bond_dissociation_enthalpy_kcal_per_mol": 91.8}
{"bond": "C-Si", "radicals_formed": "CO[SiH2] + CO[C]=O", "bond_dissociation_enthalpy_kcal_per_mol": 85.8}
{"bond": "C-O", "radicals_formed": "CO[SiH2]C([O])=O + [CH3] (methyl radical)", "bond_dissociation_enthalpy_kcal_per_mol": 68.9}

### CC#CCSC

{"bond": "C-C", "radicals_formed": "[CH3] (methyl radical) + [C]#CCSC", "bond_dissociation_enthalpy_kcal_per_mol": 125.5}
{"bond": "C-C", "radicals_formed": "[C]#CC + [CH2]SC", "bond_dissociation_enthalpy_kcal_per_mol": 115.7}
{"bond": "C-H", "radicals_formed": "[CH2]SCC#CC + [H] (hydrogen atom)", "bond_dissociation_enthalpy_kcal_per_mol": 94.4}
{"bond": "C-H", "radicals_formed": "[CH2]C#CCSC + [H] (hydrogen atom)", "bond_dissociation_enthalpy_kcal_per_mol": 90.7}
{"bond": "C-H", "radicals_formed": "CC#C[CH]SC + [H] (hydrogen atom)", "bond_dissociation_enthalpy_kcal_per_mol": 82.4}
{"bond": "C-S", "radicals_formed": "CC#CC[S] + [CH3] (methyl radical)", "bond_dissociation_enthalpy_kcal_per_mol": 74.9}
{"bond": "C-S", "radicals_formed": "[CH2]C#CC + C[S]", "bond_dissociation_enthalpy_kcal_per_mol": 60.7}